Reaction thermochemistry (computed, gas phase, 298.15 K, machine-learned potential, ±0.7 kcal/mol)

| reaction | type | reaction enthalpy (kcal/mol) | ΔG (kcal/mol) | log10 K |
| --- | --- | --- | --- | --- |
| CC(=O)ON1CCC(C(N)=O)C1 + methane, C = CC(=O)ON1CCC(C)C1 + formamide, NC=O | exchange of groups with methane | 11.1 | 8.4 | -6.1 |
| CC(=O)ON1CCC(C)C1 + chlorine, ClCl = CC(=O)ON1CCC(C)C1Cl + hydrogen chloride, Cl | chlorination of a saturated carbon | -33.6 | -32.9 | 24.1 |